Isomers, computed (gas phase, 298.15 K, ±1.7 kJ/mol)

**C13H16N4O3S**

isomer                                       enthalpy above the lowest of these (kJ/mol)
Cc1c[nH]c([C@@H](C)CC(=O)Oc2ncsn2)c1/C=C/NO  1.5
Cc1c[nH]c([C@@H](C)CC(=O)Oc2ncsn2)c1/C=C\NO  0.0

**C10H17Br**

isomer                               enthalpy above the lowest of these (kJ/mol)
C#CCCC[C@@H](Br)C(C)(C)C             121.2
Br[C@@H](CC1CCC1)C1CCC1              118.8
CC#C[C@@H](Br)CCC(C)(C)C             116.3
CC#CCC[C@@H](Br)C(C)(C)C             105.4
C=CCCC[C@@H](Br)C1CCC1               104.4
C[C@@H]1CC[C@@H](C2CC2)[C@@H](Br)C1  19.0
Br[C@H]1CC[C@H](C2CCC2)CC1           16.6
CC(C)(C)[C@@H]1CCC=C[C@@H]1Br        0.0